Electron affinities of radicals (computed, gas phase, 298.15 K, ±0.5 kcal/mol):

| radical | anion | electron affinity (kcal/mol) |
| --- | --- | --- |
| [NH]Cc1csnn1 | [NH-]Cc1csnn1 | 30.1 |
| C=CC=NC(=O)[CH]C=O | C=CC=NC(=O)[CH-]C=O | 70.7 |
| [NH]c1cnc(Cl)nc1 | [NH-]c1cnc(Cl)nc1 | 56.1 |